Isomers, calculated (isolated molecules, 298.15 K)

C13H13F3N6O2 (±1 kcal/mol)

isomer                                                ΔH relative to the lowest isomer listed (kcal/mol)
CC(C)c1ncnc(/N=N/[C@@H](OC(F)(F)F)C(=O)c2cc[nH]c2)n1  0.0
C[C@@](CNC(=O)c1ccccc1)(c1nnnn1/C=N/O)C(F)(F)F        20.1

C6H6F2O2 (±0.5 kcal/mol)

isomer                   ΔH relative to the lowest isomer listed (kcal/mol)
O=C(O)/C=C/C=C/C(F)F     0.0
O=C(O)CC=C=CC(F)F        16.6
CC(=O)OCC#CC(F)F         32.2
C#CCC(=O)[C@@H](O)C(F)F  38.1

C8H15O2P (±0.5 kcal/mol)

isomer                      ΔH relative to the lowest isomer listed (kcal/mol)
CC(=O)CCC(=O)CP(C)C         0.0
C=C(C)[C@@H](CP(C)C)C(=O)O  0.4
C=CCC[C@@H](C(=O)O)P(C)C    1.9
C=C(C)COC(=O)CP(C)C         7.2
CP(C)[C@@H](CC1CC1)C(=O)O   7.6
CC(=O)CC[C@@H](C=O)P(C)C    8.1
CC(=O)C[C@@H](CC=O)P(C)C    10.0
CC(=O)CCO/C=C/P(C)C         23.4
C=C[C@@H](CO)O/C=C/P(C)C    41.0
C=CO[C@@H](/C=C/P(C)C)CO    41.9
C=C[C@@H](O/C=C\CO)P(C)C    46.7
C=CO[C@@H](/C=C/P(C)C)OC    48.2

C6H6BrNO2 (±0.2 kcal/mol)

isomer                   ΔH relative to the lowest isomer listed (kcal/mol)
C=C/C=C(\Br)C(=O)C(N)=O  0.0
C=C/C=C(/Br)C(=O)C(N)=O  5.1